## Enthalpies of homolysis, calculated (isolated molecules, 298.15 K, machine-learned potential, ±0.02 eV)

### CSc1ccnnn1

bond	radicals formed	enthalpy of homolysis (eV)
C-S	methyl radical, [CH3] + [S]c1ccnnn1	3.393
C-S	C[S] + [c]1ccnnn1	3.707
C-H	[CH2]Sc1ccnnn1 + hydrogen atom, [H]	4.155
C-H	CSc1[c]cnnn1 + hydrogen atom, [H]	4.827
C-H	CSc1c[c]nnn1 + hydrogen atom, [H]	4.700

### CSc1ccns1

bond	radicals formed	enthalpy of homolysis (eV)
C-S	methyl radical, [CH3] + [S]c1ccns1	2.881
C-S	C[S] + [c]1ccns1	3.926
C-H	[CH2]Sc1ccns1 + hydrogen atom, [H]	4.115
C-H	CSc1[c]cns1 + hydrogen atom, [H]	5.071
C-H	CSc1c[c]ns1 + hydrogen atom, [H]	4.797

### CSc1cn[nH]n1

bond	radicals formed	enthalpy of homolysis (eV)
C-S	methyl radical, [CH3] + [S]c1cn[nH]n1	2.982
C-S	C[S] + [c]1cn[nH]n1	4.029
C-H	[CH2]Sc1cn[nH]n1 + hydrogen atom, [H]	4.127
C-H	CSc1[c]n[nH]n1 + hydrogen atom, [H]	5.225
N-H	CSC1=N[N]N=C1 + hydrogen atom, [H]	4.243

### CSc1cncnn1

bond	radicals formed	enthalpy of homolysis (eV)
C-S	methyl radical, [CH3] + [S]c1cncnn1	3.281
C-S	C[S] + [c]1cncnn1	3.727
C-H	[CH2]Sc1cncnn1 + hydrogen atom, [H]	4.141
C-H	CSc1[c]ncnn1 + hydrogen atom, [H]	4.541
C-H	CSc1cn[c]nn1 + hydrogen atom, [H]	4.810

### CSc1cnn(C)n1

bond	radicals formed	enthalpy of homolysis (eV)
C-S	methyl radical, [CH3] + Cn1ncc([S])n1	2.925
C-S	C[S] + Cn1n[c]cn1	4.018
C-N	CSC1=N[N]N=C1 + methyl radical, [CH3]	3.693
C-H	[CH2]Sc1cnn(C)n1 + hydrogen atom, [H]	4.115
C-H	CSc1[c]nn(C)n1 + hydrogen atom, [H]	5.219
C-H	[CH2]n1ncc(SC)n1 + hydrogen atom, [H]	4.054

### CSc1cnn[nH]1

bond	radicals formed	enthalpy of homolysis (eV)
C-S	methyl radical, [CH3] + [S]c1cnn[nH]1	2.757
C-S	C[S] + [c]1cnn[nH]1	4.049
C-H	[CH2]Sc1cnn[nH]1 + hydrogen atom, [H]	4.135
C-H	CSc1[c]nn[nH]1 + hydrogen atom, [H]	5.183
N-H	CSC1=CN=N[N]1 + hydrogen atom, [H]	4.044

### CSc1cnncc1O

bond	radicals formed	enthalpy of homolysis (eV)
C-S	methyl radical, [CH3] + Oc1cnncc1[S]	2.873
C-S	C[S] + Oc1[c]cnnc1	3.809
C-O	CSc1[c]cnnc1 + hydroxyl radical, [OH]	4.849
C-H	[CH2]Sc1cnncc1O + hydrogen atom, [H]	4.166
C-H	CSc1[c]nncc1O + hydrogen atom, [H]	4.713
C-H	CSc1cnn[c]c1O + hydrogen atom, [H]	4.727
O-H	CSc1cnncc1[O] + hydrogen atom, [H]	3.861

### CSc1cnoc1Cl

bond	radicals formed	enthalpy of homolysis (eV)
C-S	methyl radical, [CH3] + [S]c1cnoc1Cl	2.850
C-S	C[S] + Clc1[c]cno1	4.105
C-Cl	CSc1[c]onc1 + chlorine atom, [Cl]	4.351
C-H	[CH2]Sc1cnoc1Cl + hydrogen atom, [H]	4.150
C-H	CSc1[c]noc1Cl + hydrogen atom, [H]	5.077